## Conformers of CO[C@H]1S[C@](C)(C(C)(C)C)O[C@@H]2CC[C@](C)(C(C)=O)C[C@@H]21, computed (gas phase, atoms numbered as in the SMILES, hydrogens last, ±0.004 eV)

conformer	shape	energy above the lowest (eV)
1	C1-O2-C3-S4 65°; S4-C5-C7-C8 53°; C14-C15-C17-C18 -45°; O2 on C3 axial; C6 on C5 axial; C7 on C5 equatorial; C13 on C12 equatorial; C20 on C21 axial; O11 on C12 axial; C16 on C15 axial; C17 on C15 equatorial; C3 on C21 equatorial	0.000
2	C1-O2-C3-S4 64°; S4-C5-C7-C8 -68°; C14-C15-C17-C18 43°; O2 on C3 axial; C6 on C5 axial; C7 on C5 equatorial; C13 on C12 equatorial; C20 on C21 axial; O11 on C12 axial; C16 on C15 axial; C17 on C15 equatorial; C3 on C21 equatorial	0.027
3	C1-O2-C3-S4 146°; S4-C5-C7-C8 173°; C14-C15-C17-C18 -163°; O2 on C3 axial; C6 on C5 axial; C7 on C5 equatorial; C13 on C12 equatorial; C20 on C21 axial; O11 on C12 axial; C16 on C15 axial; C17 on C15 equatorial; C3 on C21 equatorial	0.171
4	C1-O2-C3-S4 146°; S4-C5-C7-C8 -68°; C14-C15-C17-C18 42°; O2 on C3 axial; C6 on C5 axial; C7 on C5 equatorial; C13 on C12 equatorial; C20 on C21 axial; O11 on C12 axial; C16 on C15 axial; C17 on C15 equatorial; C3 on C21 equatorial	0.172
5	C1-O2-C3-S4 64°; S4-C5-C7-C8 173°; C14-C15-C17-C18 178°	0.231